Computed bond dissociation enthalpies of CN(C)C1CCCC(N)C1 (gas phase, 298.15 K, ±0.5 kcal/mol):

| bond | radicals formed | bond dissociation enthalpy (kcal/mol) |
| --- | --- | --- |
| N-H | CN(C)C1CCCC([NH])C1 + hydrogen atom, [H] | 100.5 |
| C-H | CN(C)C1CC[CH]C(N)C1 + hydrogen atom, [H] | 99.8 |
| C-H | CN(C)C1[CH]C(N)CCC1 + hydrogen atom, [H] | 99.5 |
| C-H | CN(C)C1[CH]CCC(N)C1 + hydrogen atom, [H] | 99.0 |
| C-H | CN(C)C1C[CH]CC(N)C1 + hydrogen atom, [H] | 98.8 |
| C-H | CN(C)[C]1CCCC(N)C1 + hydrogen atom, [H] | 92.1 |
| C-H | CN(C)C1CCC[C](N)C1 + hydrogen atom, [H] | 91.2 |
| C-H | [CH2]N(C)C1CCCC(N)C1 + hydrogen atom, [H] | 91.1 |
| C-N | CN(C)C1C[CH]CCC1 + amino radical, [NH2] | 86.6 |
| C-N | C[N]C + NC1C[CH]CCC1 | 77.3 |
| C-N | methyl radical, [CH3] + C[N]C1CCCC(N)C1 | 76.5 |